# Isomers (computed, gas phase, 298.15 K)

## C10H9F3O2S (±3 kJ/mol)

isomer,ΔH relative to the lowest isomer listed (kJ/mol)
CSc1cccc(C(=O)OCC(F)(F)F)c1,0
CSCOC(=O)c1cccc(C(F)(F)F)c1,4
CS(=O)(=O)c1cccc(/C=C/C(F)(F)F)c1,96
CS(=O)(=O)/C=C/c1cccc(C(F)(F)F)c1,98

## C10H19NO2 (±1 kJ/mol)

isomer,ΔH relative to the lowest isomer listed (kJ/mol)
CN(C)[C@@H]1CC[C@@H](CC(=O)O)CC1,0
CN(C)[C@@H]1CC[C@H](CC(=O)O)CC1,7

## C5H5FO2 (±1.5 kJ/mol)

isomer,ΔH relative to the lowest isomer listed (kJ/mol)
C=CCC(=O)C(=O)F,0
O=C(F)C(=O)C1CC1,9
Oc1ccc(CF)o1,22
OCc1cocc1F,59
O=C/C=C/[C@H](F)C=O,60
C#CCC(=O)OCF,90
CC(=O)OC=C=CF,108
C#CCC(=O)[C@H](O)F,112
O=C(O)CCC#CF,119
C#CCOC(=O)CF,125
CC(=O)OC1=C[C@H]1F,153
O=C(O)C[C@H]1C=C1F,155

## C8H9NO (±0.8 kJ/mol)

isomer,ΔH relative to the lowest isomer listed (kJ/mol)
O[C@H]1C[C@H]1c1ccncc1,0
O[C@H]1C[C@@H]1c1ccncc1,3

## C9H10F2O (±0.9 kJ/mol)

isomer,ΔH relative to the lowest isomer listed (kJ/mol)
C=C/C=C(/C(=O)C1CC1)C(F)F,0
C=C/C=C(\C(=O)C1CC1)C(F)F,4

## C15H11NO (±3 kJ/mol)

isomer,ΔH relative to the lowest isomer listed (kJ/mol)
Oc1ccc2ccc(-c3ccccc3)cc2n1,0
O=Cc1cc2cccc(-c3ccccc3)c2[nH]1,44
CC(=O)c1ccc(-c2ccc(C#N)cc2)cc1,68
N#CCC(=O)c1cccc(-c2ccccc2)c1,88
c1coc(-c2ccc(-c3ccncc3)cc2)c1,124
N#Cc1ccc(-c2cccc(/C=C\O)c2)cc1,125
c1ccc(-c2cc(-c3ccccc3)on2)cc1,180
N#Cc1ccc(-c2ccc([C@H]3CO3)cc2)cc1,193
O=C(C#Cc1ccccc1)Nc1ccccc1,195
C=C(/C=C/c1ccc(C#N)cc1)c1ccco1,235
C=C/C=C(\C#CC)C(=O)c1ccc(C#N)cc1,334
C#CCC(=O)/C(=C/C=C)c1ccc(C#N)cc1,364

## C10H8F2N2O4 (±1.2 kJ/mol)

isomer,ΔH relative to the lowest isomer listed (kJ/mol)
O=C(Cc1ccc([N+](=O)[O-])cc1)O/N=C/C(F)F,0
O=C(Cc1ccc([N+](=O)[O-])cc1)O/N=C\C(F)F,9

## C4H3BrO3 (±1.5 kJ/mol)

isomer,ΔH relative to the lowest isomer listed (kJ/mol)
O=C1C[C@H](Br)C(=O)O1,0
O=C=C(CBr)C(=O)O,60
CC(=O)C(=O)C(=O)Br,110